# Conformers, computed (isolated molecules, atoms numbered as in the SMILES, hydrogens last, from a machine-learned potential, ±0.1 kcal/mol)

## COCNc1c(C)c(/C(S)=N\O)c(Cl)c2snnc12

| conformer | shape | energy above the lowest (kcal/mol) |
| --- | --- | --- |
| 1 | C1-O2-C3-N4 -70°; O2-C3-N4-C5 -55°; C3-N4-C5-C6 -65°; C6-C8-C9-S10 -97°; C8-C9-S10-H29 180° | 0.00 |
| 2 | C1-O2-C3-N4 -166°; O2-C3-N4-C5 61°; C3-N4-C5-C6 -161°; C6-C8-C9-S10 -91°; C8-C9-S10-H29 -179° | 0.50 |
| 3 | C1-O2-C3-N4 166°; O2-C3-N4-C5 -59°; C3-N4-C5-C6 158°; C6-C8-C9-S10 -92°; C8-C9-S10-H29 -21° | 0.76 |
| 4 | C1-O2-C3-N4 178°; O2-C3-N4-C5 -62°; C3-N4-C5-C6 -65°; C6-C8-C9-S10 86°; C8-C9-S10-H29 -178° | 1.36 |

## COC(=O)CN(C)N=O

| conformer | shape | energy above the lowest (kcal/mol) |
| --- | --- | --- |
| 1 | C1-O2-C3-O4 1°; O2-C3-C5-N6 162°; C3-C5-N6-C7 89°; C5-N6-N8-O9 -4° | 0.00 |
| 2 | C1-O2-C3-O4 -1°; O2-C3-C5-N6 179°; C3-C5-N6-C7 -64°; C5-N6-N8-O9 -175° | 0.28 |
| 3 | C1-O2-C3-O4 0°; O2-C3-C5-N6 178°; C3-C5-N6-C7 -65°; C5-N6-N8-O9 -178° | 0.31 |